Geometry, calculated (gas phase, Å, at the energy minimum)

16
C6H6O4
H 3.1472 1.2135 1.1799
H -2.2639 -1.8122 -0.6714
O -1.7478 -0.1061 -2.5406
H -2.0243 0.3073 0.2463
O -1.1659 0.8081 -1.5853
O -1.0301 -1.3100 -2.2515
C -1.2689 -1.4118 -0.8615
H 1.4774 0.4338 3.1958
C -1.1616 0.0555 -0.3726
C 2.1204 0.9034 1.1089
C 1.3259 0.5243 2.1368
H 1.5946 1.0384 -1.0880
O 0.0792 0.2071 1.6866
C 0.0980 0.3884 0.3380
C 1.3164 0.8130 -0.0746
H -0.4963 -2.0527 -0.4467

Structure: c1coc([C@@H]2COOO2)c1

45
C16H22N6O
C -1.9297 1.3010 2.5444
N 1.5325 3.0571 3.7931
C -0.9017 3.1189 3.3854
N -2.0500 2.5414 2.9915
C 0.5970 -1.9699 -0.4964
H -1.4797 -1.8898 -2.2721
H -0.3544 -0.0277 -0.1293
H 2.0048 0.0489 -1.7679
H 1.4449 -3.2724 -3.4839
H 3.5997 -0.3691 -1.1463
C 0.3047 1.1416 2.9108
C 1.6119 -0.7406 2.1008
H 3.4228 -2.6348 -2.1585
C -0.4250 -0.9009 -0.7657
C 2.7412 -1.8462 -2.4920
H -5.0498 1.2682 -3.2011
H 0.2611 -2.5299 0.3826
C -2.5968 1.2632 -1.1761
H -4.1677 2.8191 -1.4406
H -2.8301 0.8206 2.1852
H 2.2880 0.8939 3.2125
C -3.7079 1.8793 -1.6882
H -1.9700 1.6550 -0.3935
H 3.1619 -1.4215 -3.4052
N 1.4575 0.4021 2.9353
N -0.8135 0.5685 2.4811
H 1.1579 -3.7759 -1.2460
H 2.6154 -2.1609 0.2258
O 1.9081 -0.3050 0.7849
C 2.6246 -0.7779 -1.4119
N 0.6877 -2.9457 -1.5827
C 0.3168 2.4791 3.3595
C -1.4134 -0.9963 -1.6608
C -3.4695 -0.0636 -2.7714
C 1.3695 -2.4475 -2.7756
C -2.4362 0.0192 -1.8622
H 0.6841 -1.3093 2.1258
H 0.7340 -1.6855 -3.2299
H -3.7140 -0.8382 -3.4767
C 1.9773 -1.3551 -0.1691
H 2.1899 3.1583 3.0298
H 1.3823 3.9695 4.1987
H -0.9671 4.1448 3.7321
N -4.2334 1.0661 -2.6580
H 2.4348 -1.3516 2.4815

Structure: Nc1cncnc1NCO[C@@H]1CCCN[C@@H]1/C=C/c1cc[nH]c1

45
C16H22N6O
H 1.6692 -2.1159 -2.8402
N 1.9986 -0.6187 -1.4542
C 3.1612 1.0884 1.5145
H 3.6016 2.6367 -0.4933
C -0.6774 1.2762 1.3985
H 0.6317 4.0117 0.0702
C -1.4172 -2.6775 -0.4787
H -1.2612 0.3765 1.4485
H 1.0484 3.6987 2.5277
C -2.0164 -0.3928 -1.3412
C -2.4535 -2.4938 0.6254
N 2.8784 0.1934 2.4786
N 2.0281 -1.2665 0.7946
H 1.4062 -2.5545 -1.1314
C 1.2654 -1.7833 -1.8872
C 2.3405 -0.9371 2.0535
H -3.6004 0.4466 -0.3868
H -0.2822 -0.8668 -0.1806
C 0.2665 3.1749 0.6400
C -0.8947 1.9302 -1.1547
H -2.5378 -0.8716 -2.1867
H 1.8695 0.2062 -2.0209
N -2.9064 -0.2616 -0.1897
H -1.9779 -2.0912 1.5224
H 3.6264 2.0158 1.8323
C 2.2806 -0.3566 -0.1390
H -2.8955 -3.4553 0.8890
H 0.0559 1.6063 3.4742
H -1.8771 -3.1760 -1.3368
C -1.5142 0.9414 -1.8255
C -0.8795 -1.3396 -0.9623
H -0.5922 -3.3043 -0.1359
H -4.0762 -1.9743 -0.6819
H -4.2523 -1.3437 0.9640
C 2.8949 0.8747 0.1833
N 3.1496 1.8047 -0.8423
H 3.7160 1.4064 -1.5803
N 0.5258 3.0488 1.9733
C -3.5330 -1.5273 0.1663
H -1.6502 1.1121 -2.8860
H 2.1204 -1.6848 2.8041
O -0.0914 -1.5227 -2.1375
C -0.4828 2.0858 0.2336
H -0.6200 2.7861 -1.7646
C -0.0452 1.8943 2.4436

Structure: Nc1cncnc1NCO[C@@H]1CCCN[C@H]1/C=C\c1cc[nH]c1

32
C12H11ClF2N2O2S2
C 0.3013 2.9935 1.4475
O -0.0177 -0.2943 -0.1851
C 2.2884 -1.0204 -3.4442
C 0.6521 3.7394 0.3412
F 0.8764 5.0562 0.4808
C 1.9542 -0.0504 -2.4399
C -2.3477 -1.4783 1.0501
N 3.2823 -1.8094 -3.1347
H -2.3793 -1.0326 0.0560
C 0.5605 1.8049 -1.0551
H -2.3921 -2.5623 0.9392
C 0.1938 1.0287 0.0532
O -1.1213 -1.1136 1.6990
F -0.5023 -2.9006 -0.6588
H -3.4016 -1.3915 2.9183
H 0.8422 -0.8813 1.5856
H 0.2842 -3.2824 1.1529
H 1.3706 -2.5255 -0.0477
H 1.0803 3.7718 -1.7581
S 3.7830 -1.3565 -1.6479
Cl 1.4648 -1.1387 -4.9331
N 2.7247 -0.1344 -1.3789
C 0.0658 1.6289 1.3019
C 0.3595 -2.5414 0.3577
C 0.0260 -1.1732 0.9182
H -0.2497 1.0439 2.1519
S 0.6540 1.0936 -2.6656
C 0.7883 3.1691 -0.9111
H -4.4317 -1.2595 1.4888
H -3.4378 0.1134 1.9923
C -3.4727 -0.9717 1.9168
H 0.2014 3.4746 2.4088

Structure: CCO[C@@H](CF)Oc1ccc(F)cc1Sc1nsnc1Cl

16
C5H6N2O2S
H 1.1430 -2.0206 0.6005
O -2.8230 -0.9845 0.8971
N 1.8776 -1.3808 0.3305
H 1.3654 1.9498 -1.4126
C 0.4489 1.4696 -1.1116
C -1.0712 0.1505 -0.0424
C 0.3076 0.5210 -0.1367
H 2.3262 0.6414 0.4608
O -0.8235 -1.4140 1.6145
S -1.0280 1.8832 -1.8754
H 2.0228 -1.4835 -0.6650
C 1.4778 -0.0170 0.6484
C -1.9040 0.7998 -0.9105
H 1.2610 0.0294 1.7129
N -1.6124 -0.8181 0.8892
H -2.9683 0.6738 -0.9997

Structure: NCc1cscc1[N+](=O)[O-]

40
C16H21NO2
C 4.0285 1.3794 -0.1830
N 1.8551 0.5522 -0.7242
H -2.0124 -2.0411 -1.3110
C -0.5228 0.2915 -1.0785
H -0.9902 0.1755 -2.0648
C 3.2376 0.3236 -0.6434
H 3.5608 2.3192 0.0823
C -3.3345 -0.4160 2.4969
H -1.5141 3.3459 -0.4225
C -2.7210 0.1839 0.0849
H 5.6704 -1.9678 -1.1325
H -4.5441 -0.7567 0.7743
H -3.8345 -1.1640 3.1121
H 1.5206 1.4603 -0.4413
O 1.0537 -1.4014 -1.6236
H -2.2153 2.2488 -1.6243
H -0.8523 -2.5924 -0.1174
C 5.2140 -1.0254 -0.8642
H 5.9993 2.0552 0.2906
C -3.4813 -0.7682 1.0219
H 7.0738 -0.0987 -0.3175
H -0.8181 -0.3499 0.9225
H 3.2244 -1.7018 -1.3442
H -2.4938 -2.6138 1.6204
C -2.8609 -2.1583 0.6994
C -1.3406 -0.4541 -0.0363
H -3.5786 2.1550 0.4217
H -3.1839 0.1017 -0.9083
C -1.6883 -1.9167 -0.2756
C 3.8343 -0.8900 -0.9870
C 0.8850 -0.2771 -1.1852
C -1.7221 2.3022 -0.6464
H -3.5951 -2.8433 0.2790
C -2.6049 1.6595 0.4138
H -2.1479 1.8011 1.3948
C 6.0042 0.0216 -0.4076
O -0.4492 1.6712 -0.7348
C 5.4016 1.2283 -0.0659
H -3.7725 0.5549 2.7285
H -2.2851 -0.3944 2.7961

Structure: C[C@@H]1CC[C@@H]2[C@@H]1CCO[C@H]2C(=O)Nc1ccccc1